Computed vibrations (gas phase, harmonic)

COC(=O)C[C@H](O)CNC(C)=O, C7H13NO4

Frequencies (harmonic, cm-1): 27, 44, 66, 71, 99, 128, 164, 184, 203, 264, 272, 314, 355, 412, 422, 454, 529, 582, 609, 639, 660, 704, 769, 817, 875, 906, 977, 992, 1022, 1054, 1064, 1102, 1125, 1164, 1181, 1186, 1220, 1278, 1288, 1317, 1322, 1362, 1389, 1402, 1412, 1474, 1477, 1480, 1487, 1491, 1497, 1497, 1508, 1568, 1714, 1766, 3033, 3059, 3067, 3074, 3088, 3129, 3141, 3149, 3153, 3156, 3185, 3618, 3628
Zero-point energy: 549 kJ/mol
Entropy at 298.15 K (vibrations below 60 cm^-1 counted as 60): 484.3 J/(mol K)
Rotational constants (GHz): 1.708, 0.523, 0.442

COC(=O)C[C@H](O)CON=O, C5H9NO5

Frequencies (harmonic, cm-1): 30, 39, 74, 90, 135, 155, 174, 191, 231, 301, 343, 369, 424, 442, 486, 562, 612, 642, 734, 811, 880, 904, 951, 1037, 1059, 1095, 1116, 1160, 1185, 1216, 1233, 1243, 1264, 1311, 1374, 1382, 1411, 1454, 1471, 1484, 1497, 1498, 1508, 1709, 1771, 3004, 3053, 3070, 3076, 3117, 3137, 3154, 3186, 3766
Zero-point energy: 404 kJ/mol
Entropy at 298.15 K (vibrations below 60 cm^-1 counted as 60): 459.3 J/(mol K)
Rotational constants (GHz): 1.998, 0.488, 0.422

COC(=O)C[C@H](O)CS(C)(=O)=O, C6H12O5S

Frequencies (harmonic, cm-1): 35, 40, 61, 106, 150, 156, 176, 179, 200, 244, 266, 302, 347, 356, 380, 451, 479, 490, 553, 578, 598, 716, 723, 797, 872, 899, 923, 972, 982, 1024, 1058, 1092, 1106, 1163, 1185, 1192, 1218, 1233, 1244, 1280, 1309, 1355, 1365, 1392, 1404, 1432, 1458, 1463, 1465, 1472, 1483, 1498, 1508, 1780, 3022, 3065, 3066, 3069, 3069, 3113, 3140, 3152, 3172, 3180, 3186, 3740
Zero-point energy: 504 kJ/mol
Entropy at 298.15 K (vibrations below 60 cm^-1 counted as 60): 485.8 J/(mol K)
Rotational constants (GHz): 1.639, 0.407, 0.359

COC(=O)C[C@H](O)Cc1ccccc1, C11H14O3

Frequencies (harmonic, cm-1): 28, 40, 51, 65, 114, 148, 156, 187, 215, 302, 324, 351, 390, 400, 412, 474, 522, 569, 601, 620, 629, 713, 728, 763, 839, 861, 866, 896, 926, 942, 989, 1006, 1019, 1031, 1044, 1050, 1077, 1103, 1124, 1172, 1185, 1186, 1199, 1215, 1233, 1238, 1251, 1292, 1328, 1349, 1366, 1377, 1405, 1446, 1457, 1482, 1487, 1497, 1498, 1508, 1534, 1632, 1655, 1773, 3001, 3048, 3050, 3068, 3100, 3107, 3151, 3168, 3171, 3184, 3186, 3196, 3208, 3773
Zero-point energy: 615 kJ/mol
Entropy at 298.15 K (vibrations below 60 cm^-1 counted as 60): 490.4 J/(mol K)
Rotational constants (GHz): 1.154, 0.348, 0.303

COC[C@H](O)CBr, C4H9BrO2

Frequencies (harmonic, cm-1): 48, 94, 151, 183, 202, 236, 319, 383, 416, 449, 625, 699, 858, 901, 975, 1018, 1101, 1120, 1168, 1175, 1197, 1219, 1245, 1275, 1312, 1391, 1409, 1447, 1478, 1484, 1502, 1510, 1524, 3004, 3010, 3058, 3067, 3086, 3113, 3147, 3187, 3790
Zero-point energy: 350 kJ/mol
Entropy at 298.15 K (vibrations below 60 cm^-1 counted as 60): 391.8 J/(mol K)
Rotational constants (GHz): 2.707, 0.867, 0.708

COC[C@H](O)CC(C)C, C7H16O2

Frequencies (harmonic, cm-1): 45, 64, 98, 110, 140, 215, 233, 241, 258, 294, 342, 377, 412, 435, 445, 502, 597, 831, 860, 916, 933, 962, 976, 1004, 1036, 1091, 1118, 1159, 1168, 1192, 1198, 1205, 1233, 1247, 1274, 1302, 1326, 1361, 1381, 1398, 1405, 1416, 1422, 1462, 1477, 1481, 1495, 1501, 1501, 1507, 1511, 1519, 1522, 2982, 3000, 3006, 3013, 3023, 3025, 3032, 3052, 3058, 3068, 3094, 3102, 3108, 3117, 3143, 3808
Zero-point energy: 597 kJ/mol
Entropy at 298.15 K (vibrations below 60 cm^-1 counted as 60): 439.3 J/(mol K)
Rotational constants (GHz): 4.026, 0.638, 0.619